Weakest bonds of unstable molecules, computed (gas phase, 298.15 K, machine-learned potential, ±2 kJ/mol)

{"molecule": "CC(O)O[N+](=O)[O-]", "weakest_bond": "N-O", "bond_dissociation_enthalpy_kj_per_mol": 172}
{"molecule": "COOc1ccc(C=O)cc1", "weakest_bond": "O-O", "bond_dissociation_enthalpy_kj_per_mol": 79}
{"molecule": "CS(=O)(=O)c1ccc(OO)cc1", "weakest_bond": "O-O", "bond_dissociation_enthalpy_kj_per_mol": 108}
{"molecule": "CC=CCOOC", "weakest_bond": "O-O", "bond_dissociation_enthalpy_kj_per_mol": 163}
{"molecule": "COC(=O)CCN[N+](=O)[O-]", "weakest_bond": "N-N", "bond_dissociation_enthalpy_kj_per_mol": 221}
{"molecule": "CC(=O)OCO[N+](=O)[O-]", "weakest_bond": "N-O", "bond_dissociation_enthalpy_kj_per_mol": 157}
{"molecule": "O=[N+]([O-])OCCc1ccc(C(F)(F)F)cc1", "weakest_bond": "N-O", "bond_dissociation_enthalpy_kj_per_mol": 172}
{"molecule": "NC(=O)N[N+](=O)[O-]", "weakest_bond": "N-N", "bond_dissociation_enthalpy_kj_per_mol": 210}
{"molecule": "COOC(=O)Cc1ccc(N)cc1", "weakest_bond": "O-O", "bond_dissociation_enthalpy_kj_per_mol": 152}